Vibrations of C[C@@H]1C[C@@]2(C(F)F)CCCC[C@@H]12, C10H16F2, calculated (isolated molecules, harmonic)

Frequencies (harmonic, cm-1): 65, 93, 132, 165, 191, 230, 237, 299, 335, 351, 366, 388, 435, 479, 522, 575, 621, 676, 749, 779, 839, 852, 884, 892, 934, 943, 990, 1006, 1024, 1069, 1077, 1085, 1101, 1113, 1138, 1144, 1157, 1186, 1202, 1238, 1248, 1263, 1274, 1282, 1312, 1341, 1360, 1374, 1383, 1388, 1390, 1394, 1410, 1416, 1433, 1485, 1492, 1496, 1498, 1502, 1503, 1508, 3020, 3021, 3022, 3027, 3042, 3047, 3056, 3060, 3063, 3065, 3073, 3080, 3093, 3102, 3104, 3119
Zero-point energy: 154.8 kcal/mol
Entropy at 298.15 K (vibrations below 60 cm^-1 counted as 60): 431.5 J/(mol K)
Rotational constants (GHz): 1.068, 0.962, 0.661